Geometry (computed, gas phase, Å, at the energy minimum)

19
C6H6F2N2O3
C -0.4590 -1.1600 -0.8721
C 1.2948 0.6440 -1.1324
H 2.4592 0.4218 -2.7651
H 1.7102 -1.0416 -2.2072
C -1.8411 0.1480 0.4623
H 1.1788 -0.8044 0.4278
N 1.9747 -0.0834 -2.0449
H -0.8345 1.0399 2.8451
F -0.2051 -0.8280 2.5588
H -0.3494 1.6949 0.4786
H -2.5476 -1.3700 -0.8196
F 1.1223 0.9011 2.4789
C -0.4298 0.6397 0.7419
O -0.1478 -2.0163 -1.6637
N -1.7446 -0.8671 -0.4764
C 0.4751 -0.2015 -0.1478
O -2.8600 0.5401 0.9630
O 1.3428 1.8529 -1.0431
C -0.1390 0.4899 2.2157
SMILES: NC(=O)[C@@H]1C(=O)NC(=O)[C@H]1C(F)F

31
C14H16O
C -3.9630 1.0115 0.5888
H 3.5666 -2.3923 -1.0457
H 4.6055 -2.2099 0.3668
H 5.1188 0.1827 -0.2534
C 3.5871 -2.0811 -0.0008
H -4.7667 1.0551 -0.1307
C 0.0446 -0.5255 -2.0937
H 2.9302 -2.7447 0.5599
H 1.0045 0.2103 1.6292
C -2.3346 0.2079 -1.2375
H 3.1908 -0.3589 1.1973
C 3.1470 -0.6247 0.1381
C -3.9893 2.0193 1.7113
H 2.0993 -1.0331 -2.3375
C -0.9253 -0.0864 -1.1891
H 4.0966 0.0672 -1.6846
C -0.5395 0.1608 0.1279
H -3.5892 -0.0003 2.5222
C 1.7150 -0.4330 -0.3086
C 4.0984 0.3000 -0.6193
H 3.8074 1.3431 -0.5038
C 1.3442 -0.6923 -1.6414
H -0.2087 -0.7321 -3.1243
C -4.3229 0.5873 1.9926
H -4.7912 2.7408 1.7067
H -2.9972 0.1389 -2.0822
O -1.6094 0.5782 0.8680
C 0.7531 0.0022 0.5982
H -5.3534 0.3277 2.1787
H -3.0338 2.3836 2.0550
C -2.6848 0.5976 0.0118
SMILES: CC(C)c1ccc2cc(C3CC3)oc2c1

32
C11H16N2O3
H -2.4961 -0.7040 3.7047
H 1.7138 0.8183 -1.0177
C -2.1946 -0.1459 1.6660
H -2.6409 -2.8207 -0.1009
H -0.1822 -2.4366 0.1717
O -2.4319 -1.4469 1.3078
C -2.2102 -1.8256 -0.0350
O -0.8765 -0.3437 -2.0575
O 3.2560 -0.1299 -2.0169
H 1.4057 0.4735 -2.7297
C 1.2621 -1.2461 -1.4389
H 2.7900 -2.0981 -0.4222
H 1.4378 -1.9424 -2.2625
C -1.7896 2.4397 2.6219
H -1.4908 2.9655 0.5652
C -1.9102 0.8801 0.7707
C -0.2510 -1.0918 -1.3224
H 3.5166 1.4639 -3.3143
C 3.9200 1.0586 -2.3823
H -2.1425 1.5945 4.5671
H -1.8378 0.7019 -0.2921
H -1.6336 3.4431 2.9902
C 1.8764 0.0878 -1.8229
C -1.7100 2.1698 1.2636
N -0.8155 -1.8580 -0.3603
C -2.2736 0.1135 3.0340
H 4.9692 0.8152 -2.5204
H -2.7026 -1.1593 -0.7409
N 1.8291 -1.8448 -0.2354
C -2.0747 1.4012 3.5059
H 3.8251 1.8178 -1.6004
H 1.8621 -1.1506 0.5037
SMILES: COC[C@@H](N)C(=O)NCOc1ccccc1

39
C15H21NOS
C 4.2550 -0.9753 1.0052
H 3.8696 -0.9650 2.0250
H 1.0916 1.1084 -1.3096
O -1.7721 1.3373 -1.4943
H -1.2978 -2.4095 -1.7430
H -0.8532 0.7564 -3.1741
H -0.3101 1.7343 0.7243
H -3.9556 2.5106 -1.0054
C -1.9418 2.6259 1.8012
H 5.2790 -0.6061 1.0251
H -3.2966 4.0440 0.8821
H 2.4556 -2.9856 1.5342
H -1.9259 3.5908 -0.1209
C -1.1228 1.4143 1.3886
S 3.3515 0.2293 0.0084
N -1.9947 0.4318 0.7481
H 0.4378 -3.7129 -0.5697
C 1.7484 -2.0579 -0.2522
C 1.9256 -0.6850 -0.4747
C -3.4991 2.1305 -0.0925
H 4.5308 -2.3589 -0.6113
C -1.2742 0.2794 -2.2891
C -0.3968 -1.9208 -1.3949
C 0.5798 -2.6511 -0.7302
C -2.6613 3.2074 0.5893
H -2.0975 -0.3688 -2.6122
C 2.7543 -2.9076 0.4843
H -1.4831 -0.4157 0.5461
C 4.1771 -2.3740 0.4209
H -4.2941 1.7999 0.5780
H -1.2909 3.3724 2.2583
H -0.6699 0.9409 2.2592
H -3.2744 0.1068 -0.8255
H 4.8356 -3.0336 0.9886
C -2.6506 0.9188 -0.4369
C -0.2193 -0.5557 -1.6068
H 2.7174 -3.9189 0.0780
H -2.6746 2.3172 2.5506
C 0.9474 0.0458 -1.1524
SMILES: c1cc2c(cc1CO[C@@H]1CCCCN1)SCCC2

24
C9H10FNO3
C -0.7717 -0.8539 -0.8738
H 0.4010 -3.1306 4.1024
O -0.1052 -2.5011 2.2672
C -0.7186 -1.8026 0.1285
H -1.1630 -2.7786 -0.0010
C -0.1852 0.3977 -0.6862
C 0.3691 1.2951 -2.9143
C 0.4819 -0.2560 1.5393
C -0.9133 2.6295 -1.4075
H 1.5765 -2.0111 3.3802
F -0.0507 3.4899 -0.7346
C 0.4407 0.6900 0.5147
C -0.0941 -1.5064 1.3434
H 0.8958 1.6594 0.6560
H -1.7550 2.4479 -0.7456
H 1.4421 0.1617 -3.9014
H -1.2607 -1.0778 -1.8108
H 0.0313 -1.3948 4.0175
O 0.3455 2.1339 -3.7815
N -0.2779 1.3953 -1.7077
O 1.0294 0.1272 -3.0314
H 0.9695 -0.0036 2.4675
C 0.5156 -2.2300 3.5093
H -1.2030 3.1188 -2.3303
SMILES: COc1ccc(N(CF)C(=O)O)cc1

20
C6H11ClOS
H 0.6744 -1.9180 -0.0788
H -0.4853 -2.3296 1.1559
C 0.1494 -0.2761 1.2338
C -1.6478 -2.5545 -1.3899
H 0.8839 -0.5094 2.0055
H -0.7705 -2.8244 -1.9778
H -0.7464 0.1064 1.7247
H -2.4787 -2.3228 -2.0483
C -1.3326 -1.3649 -0.5223
H -0.0165 1.1356 -0.3983
H 0.5675 3.6385 -0.4963
O -1.9585 -0.3296 -0.6023
C 0.6925 0.8535 0.3737
C -0.1948 -1.5372 0.4607
H 1.6381 4.4139 0.6851
C 1.4206 3.4868 0.1611
S 1.0425 2.2600 1.4200
Cl 2.1655 0.3032 -0.5263
H -1.8954 -3.4146 -0.7676
H 2.2923 3.1830 -0.4128
SMILES: CS[C@@H](Cl)CCC(C)=O